Ladder of single atoms of C, H, N and O, C7H7NO, calculated:

Start (Å):
H -0.01 0.96 0.00
H 0.03 1.95 0.03
H -0.05 2.91 -0.10
H -0.04 4.03 -0.06
H -0.02 4.79 -0.05
H -0.00 5.75 -0.01
C 2.06 0.05 0.08
C 2.06 0.85 -0.08
C 2.11 1.98 0.02
C 2.04 2.89 -0.05
C 2.02 3.94 -0.05
C 1.99 4.94 0.02
C 2.01 5.85 0.00
N 0.96 1.26 -0.02
O 0.99 3.14 -0.05
H 1.05 5.10 -0.03

Relaxed: C7H2NO, 2 H2 and H
Energy released: 1923 kcal/mol, ±2%

Relaxed positions (Å):
H 0.45 -0.05 0.14
H -1.48 0.84 1.69
H -1.24 1.54 1.56
H 0.33 4.55 -2.02
H 0.87 4.55 -2.53
H 1.11 8.19 -1.75
C 3.50 0.12 -0.39
C 2.31 0.65 -0.37
C 1.42 1.71 -0.05
C 1.20 2.92 0.39
C 1.42 4.22 0.87
C 2.07 5.55 0.56
C 1.99 5.16 1.81
N 0.85 0.54 -0.59
O 0.08 3.74 0.62
H 2.33 6.18 -0.26


Spring of single atoms of O, O25:

Start (Å):
O (1.70, -0.08, -0.11); O (1.42, 0.97, 0.18); O (0.43, 1.73, 0.55); O (-0.55, 1.58, 0.78); O (-1.48, 0.91, 0.99); O (-1.59, -0.20, 1.23); O (-1.38, -1.21, 1.35); O (-0.36, -1.75, 1.69); O (0.81, -1.67, 1.84); O (1.59, -0.84, 2.04); O (1.65, 0.36, 2.48); O (1.10, 1.27, 2.52); O (0.13, 1.62, 2.88); O (-0.92, 1.51, 2.98); O (-1.65, 0.64, 3.27); O (-1.65, -0.51, 3.49); O (-0.98, -1.38, 3.73); O (-0.14, -1.72, 4.00); O (1.02, -1.27, 4.33); O (1.64, -0.43, 4.37); O (1.55, 0.62, 4.57); O (0.90, 1.47, 4.86); O (-0.21, 1.69, 5.18); O (-1.15, 1.33, 5.38); O (-1.57, 0.36, 5.70)

Relaxed: 3 O3 and 8 O2 (oxygen)
Energy released: 120.7 eV, ±2%

Heated to 2200 K, 1.5 ps at each temperature: 2 O3, 9 O2 and O


Tree of single atoms of Na and O, Na4O7:

Start (Å):
O 0.01 -0.11 0.05
Na -0.17 3.91 -0.06
O 0.05 6.06 0.00
O -0.06 8.22 0.06
Na 0.06 10.12 0.05
O -4.35 4.38 -0.02
Na -2.27 3.57 -0.00
O 2.13 3.62 0.04
O 4.32 4.34 -0.04
O -2.87 8.09 0.00
Na 2.78 7.98 -0.05

Relaxed: Na4O7
Energy released: 1615 kJ/mol, ±2%

Relaxed positions (Å):
O (-2.27, 2.67, -0.52); Na (-0.94, 4.47, -0.39); O (0.41, 6.18, -0.95); O (0.62, 6.06, 0.55); Na (-1.22, 7.41, 0.18); O (-2.88, 5.94, 0.05); Na (-3.92, 4.02, -0.14); O (3.06, 3.96, 0.47); O (3.67, 4.93, 0.10); O (0.78, 7.42, 1.09); Na (2.31, 7.11, -0.42)

Heated to 2200 K, 1.5 ps at each temperature: Na4O5 and O2 (oxygen)